Computed forces (±0.009 eV/Å), one bond to hydrogen stretched or pressed. Atoms in the order of the SMILES, hydrogens last

| molecule | bond | relaxed length (Å) | length (Å) | force on H, away from its neighbour (eV/Å) | energy above the relaxed shape (eV) |
| --- | --- | --- | --- | --- | --- |
| FCC1C=CCC=C1 | C5–H13 | 1.082 | 0.952 | 6.638 | 0.381 |
| CC(=O)COC(=O)Cc1ccco1 | C10–H21 | 1.076 | 1.291 | -4.361 | 0.571 |
| C=C(C)C[C@H](O)[C@@H](O)c1ccc(N)cc1 | C14–H31 | 1.082 | 1.407 | -4.706 | 1.032 |
| CC#CCC(=O)/C=C/CCO | C7–H17 | 1.084 | 0.997 | 3.842 | 0.153 |